**Conformers (calculated, gas phase, atoms numbered as in the SMILES, hydrogens last, from a machine-learned potential, ±0.004 eV)**

**CS[C@@H]1SCC[C@H](C(=O)O)C[C@@]2(NC(C)=O)CCSCC[C@H]12**

conformer,shape,ΔE (eV)
1,C1-S2-C3-S4 -81°; C6-C7-C8-O9 -110°; C7-C8-O10-H32 -178°; C11-C12-N13-C14 159°; C12-N13-C14-C15 178°,0.000
2,C1-S2-C3-S4 -66°; C6-C7-C8-O9 123°; C7-C8-O10-H32 -178°; C11-C12-N13-C14 62°; C12-N13-C14-C15 -173°,0.018
3,C1-S2-C3-S4 -81°; C6-C7-C8-O9 125°; C7-C8-O10-H32 -179°; C11-C12-N13-C14 158°; C12-N13-C14-C15 177°,0.027
4,C1-S2-C3-S4 -65°; C6-C7-C8-O9 134°; C7-C8-O10-H32 -176°; C11-C12-N13-C14 57°; C12-N13-C14-C15 -172°,0.098
5,C1-S2-C3-S4 -63°; C6-C7-C8-O9 120°; C7-C8-O10-H32 -179°; C11-C12-N13-C14 65°; C12-N13-C14-C15 -169°,0.122

**C[S@@](=O)[C@@H](O)S**

conformer,shape,ΔE (eV)
1,C1-S2-C4-O5 164°; S2-C4-O5-H11 81°; S2-C4-S6-H12 -31°,0.000
2,C1-S2-C4-O5 -70°; S2-C4-O5-H11 -35°; S2-C4-S6-H12 -74°; hydrogen bond O5-H···O3 2.01 Å,0.015
3,C1-S2-C4-O5 -71°; S2-C4-O5-H11 -34°; S2-C4-S6-H12 149°; hydrogen bond O5-H···O3 2.00 Å,0.039
4,C1-S2-C4-O5 -173°; S2-C4-O5-H11 59°; S2-C4-S6-H12 175°,0.144
5,C1-S2-C4-O5 65°; S2-C4-O5-H11 81°; S2-C4-S6-H12 175°,0.183

**NC/N=C/C=C\c1ccc([N+](=O)[O-])cc1**

conformer,shape,ΔE (eV)
1,H16-N1-C2-N3 -56°; N1-C2-N3-C4 -124°; N3-C4-C5-C6 174°; C5-C6-C7-C8 141°; C9-C10-N11-O12 0°,0.000
2,H16-N1-C2-N3 56°; N1-C2-N3-C4 117°; N3-C4-C5-C6 172°; C5-C6-C7-C8 -41°; C9-C10-N11-O12 -179°,0.094
3,H16-N1-C2-N3 57°; N1-C2-N3-C4 121°; N3-C4-C5-C6 -175°; C5-C6-C7-C8 42°; C9-C10-N11-O12 178°,0.104

**NC/N=C\C=C\c1ccc([N+](=O)[O-])cc1**

conformer,shape,ΔE (eV)
1,H16-N1-C2-N3 58°; N1-C2-N3-C4 178°; N3-C4-C5-C6 180°; C5-C6-C7-C8 -4°; C9-C10-N11-O12 -1°,0.000
2,H16-N1-C2-N3 167°; N1-C2-N3-C4 71°; N3-C4-C5-C6 178°; C5-C6-C7-C8 -12°; C9-C10-N11-O12 0°,0.078
3,H16-N1-C2-N3 -53°; N1-C2-N3-C4 -160°; N3-C4-C5-C6 180°; C5-C6-C7-C8 179°; C9-C10-N11-O12 -1°,0.104

**C1CC[C@@H]2CC[C@@H]2CC1**

conformer,shape,ΔE (eV)
1,differs in other angles,0.000
2,differs in other angles,0.088
3,differs in other angles,0.106

**C1CC[C@@H]2CC[C@H]2CC1**

conformer,shape,ΔE (eV)
1,differs in other angles,0.000
2,differs in other angles,0.218